Tautomers (computed, gas phase, 298.15 K, ±0.04 eV)

tautomer A: tautomer B, ΔH (A to B) (eV), ΔG (A to B) (eV), B at equilibrium (%)
O=C(Nc1ccccc1)Nc1ccccc1NC(=O)n1cncn1: O=C(Nc1ccccc1NC(O)=Nc1ccccc1)n1cncn1, 0.711, 0.686, <1
O=C(Nc1ccccc1)Nc1ccccc1NC(=O)n1cncn1: OC(=Nc1ccccc1)Nc1ccccc1N=C(O)n1cncn1, 1.244, 1.229, <1
O=C(Nc1ccccc1)Nc1ccccc1NC(=O)n1cncn1: OC(=Nc1ccccc1N=C(O)n1cncn1)Nc1ccccc1, 1.189, 1.206, <1
O=C(Nc1ccccc1)Nc1ccccc1NC(=O)n1cncn1: O=C(Nc1ccccc1N=C(O)Nc1ccccc1)n1cncn1, 0.481, 0.475, <1
O=C(Nc1ccccc1)Nc1cncc(CCCc2nnco2)c1: OC(=Nc1ccccc1)Nc1cncc(CCCc2nnco2)c1, 0.579, 0.578, <1
O=C(Nc1ccccc1)Nc1cncc(CCCc2nnco2)c1: OC(=Nc1cncc(CCCc2nnco2)c1)Nc1ccccc1, 0.460, 0.492, <1
O=C(Nc1ccccc1)Nc1ncc2c3c(ccc2n1)CSCC3: OC(=Nc1ccccc1)Nc1ncc2c3c(ccc2n1)CSCC3, 0.584, 0.596, <1
O=C(Nc1ccccc1)Nc1ncc2c3c(ccc2n1)CSCC3: OC(=Nc1ccccc1)N=c1nc2ccc3c(c2c[nH]1)CCSC3, 1.308, 1.320, <1
O=C(Nc1ccccc1)Nc1ncc2c3c(ccc2n1)CSCC3: O=C(N=c1ncc2c3c(ccc2[nH]1)CSCC3)Nc1ccccc1, 0.344, 0.358, <1
O=C(Nc1ccccc1)Nc1ncc2c3c(ccc2n1)CSCC3: OC(=Nc1ncc2c3c(ccc2n1)CSCC3)Nc1ccccc1, 0.506, 0.526, <1
O=C(Nc1ccccc1)c1c[nH]cn1: OC(Nc1ccccc1)=C1C=NC=N1, 0.996, 0.993, <1
O=C(Nc1ccccc1)c1c[nH]cn1: OC(=Nc1ccccc1)C1C=NC=N1, 1.582, 1.570, <1
O=C(Nc1ccccc1)c1c[nH]cn1: OC(=Nc1ccccc1)c1cnc[nH]1, 0.594, 0.580, <1
O=C(Nc1ccccc1)c1c[nH]cn1: O=C(Nc1ccccc1)C1C=NC=N1, 0.927, 0.921, <1